# Computed enthalpies of isomers of C15H13NO2 (isolated molecules, 298.15 K, machine-learned potential, ±0.03 eV)

| isomer | relative enthalpy (eV) |
| --- | --- |
| O=[N+]([O-])c1cccc(/C=C/Cc2ccccc2)c1 | 3.228 |
| Nc1ccc(C(=O)CC(=O)c2ccccc2)cc1 | 0.000 |